**Enthalpies of homolysis (computed, isolated molecules, 298.15 K, ±0.5 kcal/mol)**

N#CCC(O)CC(N)=O

{"bond": "C-C", "radicals_formed": "[C]#N + [CH2]C(O)CC(N)=O", "enthalpy_of_homolysis_kcal_per_mol": 122.8}
{"bond": "N-H", "radicals_formed": "N#CCC(O)CC([NH])=O + hydrogen atom, [H]", "enthalpy_of_homolysis_kcal_per_mol": 114.0}
{"bond": "O-H", "radicals_formed": "N#CCC([O])CC(N)=O + hydrogen atom, [H]", "enthalpy_of_homolysis_kcal_per_mol": 109.7}
{"bond": "C-N", "radicals_formed": "N#CCC(O)C[C]=O + amino radical, [NH2]", "enthalpy_of_homolysis_kcal_per_mol": 101.9}
{"bond": "C-O", "radicals_formed": "N#CC[CH]CC(N)=O + hydroxyl radical, [OH]", "enthalpy_of_homolysis_kcal_per_mol": 99.6}
{"bond": "C-H", "radicals_formed": "N#CCC(O)[CH]C(N)=O + hydrogen atom, [H]", "enthalpy_of_homolysis_kcal_per_mol": 97.0}
{"bond": "C-H", "radicals_formed": "N#C[CH]C(O)CC(N)=O + hydrogen atom, [H]", "enthalpy_of_homolysis_kcal_per_mol": 94.2}
{"bond": "C-H", "radicals_formed": "N#CC[C](O)CC(N)=O + hydrogen atom, [H]", "enthalpy_of_homolysis_kcal_per_mol": 93.6}
{"bond": "C-C", "radicals_formed": "[CH2]C(O)CC#N + N[C]=O", "enthalpy_of_homolysis_kcal_per_mol": 91.8}
{"bond": "C-C", "radicals_formed": "N#CC[CH]O + [CH2]C(N)=O", "enthalpy_of_homolysis_kcal_per_mol": 88.5}
{"bond": "C-C", "radicals_formed": "[CH2]C#N + NC(=O)C[CH]O", "enthalpy_of_homolysis_kcal_per_mol": 80.5}

N#CCC(O)CC1CC1

{"bond": "C-C", "radicals_formed": "[C]#N + [CH2]C(O)CC1CC1", "enthalpy_of_homolysis_kcal_per_mol": 122.4}
{"bond": "C-H", "radicals_formed": "N#CCC(O)CC1[CH]C1 + hydrogen atom, [H]", "enthalpy_of_homolysis_kcal_per_mol": 109.0}
{"bond": "O-H", "radicals_formed": "N#CCC([O])CC1CC1 + hydrogen atom, [H]", "enthalpy_of_homolysis_kcal_per_mol": 107.1}
{"bond": "C-H", "radicals_formed": "N#CCC(O)C[C]1CC1 + hydrogen atom, [H]", "enthalpy_of_homolysis_kcal_per_mol": 106.2}
{"bond": "C-C", "radicals_formed": "[CH2]C(O)CC#N + [CH]1CC1", "enthalpy_of_homolysis_kcal_per_mol": 100.3}
{"bond": "C-H", "radicals_formed": "N#CCC(O)[CH]C1CC1 + hydrogen atom, [H]", "enthalpy_of_homolysis_kcal_per_mol": 97.8}
{"bond": "C-O", "radicals_formed": "N#CC[CH]CC1CC1 + hydroxyl radical, [OH]", "enthalpy_of_homolysis_kcal_per_mol": 97.1}
{"bond": "C-H", "radicals_formed": "N#CC[C](O)CC1CC1 + hydrogen atom, [H]", "enthalpy_of_homolysis_kcal_per_mol": 94.5}
{"bond": "C-H", "radicals_formed": "N#C[CH]C(O)CC1CC1 + hydrogen atom, [H]", "enthalpy_of_homolysis_kcal_per_mol": 94.3}
{"bond": "C-C", "radicals_formed": "N#CC[CH]O + [CH2]C1CC1", "enthalpy_of_homolysis_kcal_per_mol": 86.1}
{"bond": "C-C", "radicals_formed": "[CH2]C#N + O[CH]CC1CC1", "enthalpy_of_homolysis_kcal_per_mol": 80.7}

N#CCC(O)CCO

{"bond": "C-C", "radicals_formed": "[C]#N + [CH2]C(O)CCO", "enthalpy_of_homolysis_kcal_per_mol": 123.1}
{"bond": "O-H", "radicals_formed": "N#CCC([O])CCO + hydrogen atom, [H]", "enthalpy_of_homolysis_kcal_per_mol": 108.5}
{"bond": "O-H", "radicals_formed": "N#CCC(O)CC[O] + hydrogen atom, [H]", "enthalpy_of_homolysis_kcal_per_mol": 106.2}
{"bond": "C-H", "radicals_formed": "N#CCC(O)[CH]CO + hydrogen atom, [H]", "enthalpy_of_homolysis_kcal_per_mol": 101.7}
{"bond": "C-O", "radicals_formed": "N#CC[CH]CCO + hydroxyl radical, [OH]", "enthalpy_of_homolysis_kcal_per_mol": 97.8}
{"bond": "C-O", "radicals_formed": "[CH2]CC(O)CC#N + hydroxyl radical, [OH]", "enthalpy_of_homolysis_kcal_per_mol": 96.3}
{"bond": "C-H", "radicals_formed": "N#CCC(O)C[CH]O + hydrogen atom, [H]", "enthalpy_of_homolysis_kcal_per_mol": 95.6}
{"bond": "C-H", "radicals_formed": "N#C[CH]C(O)CCO + hydrogen atom, [H]", "enthalpy_of_homolysis_kcal_per_mol": 94.6}
{"bond": "C-H", "radicals_formed": "N#CC[C](O)CCO + hydrogen atom, [H]", "enthalpy_of_homolysis_kcal_per_mol": 93.7}
{"bond": "C-C", "radicals_formed": "N#CC[CH]O + [CH2]CO", "enthalpy_of_homolysis_kcal_per_mol": 90.9}
{"bond": "C-C", "radicals_formed": "[CH2]C(O)CC#N + [CH2]O", "enthalpy_of_homolysis_kcal_per_mol": 90.1}
{"bond": "C-C", "radicals_formed": "[CH2]C#N + O[CH]CCO", "enthalpy_of_homolysis_kcal_per_mol": 80.3}

N#CCC(O)CCl

{"bond": "C-C", "radicals_formed": "[C]#N + [CH2]C(O)CCl", "enthalpy_of_homolysis_kcal_per_mol": 120.9}
{"bond": "O-H", "radicals_formed": "N#CCC([O])CCl + hydrogen atom, [H]", "enthalpy_of_homolysis_kcal_per_mol": 109.6}
{"bond": "C-H", "radicals_formed": "N#CCC(O)[CH]Cl + hydrogen atom, [H]", "enthalpy_of_homolysis_kcal_per_mol": 99.7}
{"bond": "C-O", "radicals_formed": "N#CC[CH]CCl + hydroxyl radical, [OH]", "enthalpy_of_homolysis_kcal_per_mol": 96.3}
{"bond": "C-H", "radicals_formed": "N#CC[C](O)CCl + hydrogen atom, [H]", "enthalpy_of_homolysis_kcal_per_mol": 95.8}
{"bond": "C-H", "radicals_formed": "N#C[CH]C(O)CCl + hydrogen atom, [H]", "enthalpy_of_homolysis_kcal_per_mol": 94.6}
{"bond": "C-C", "radicals_formed": "N#CC[CH]O + [CH2]Cl", "enthalpy_of_homolysis_kcal_per_mol": 87.1}
{"bond": "C-Cl", "radicals_formed": "[CH2]C(O)CC#N + chlorine atom, [Cl]", "enthalpy_of_homolysis_kcal_per_mol": 85.7}
{"bond": "C-C", "radicals_formed": "[CH2]C#N + O[CH]CCl", "enthalpy_of_homolysis_kcal_per_mol": 78.9}

N#CCC(O)CF

{"bond": "C-C", "radicals_formed": "[C]#N + [CH2]C(O)CF", "enthalpy_of_homolysis_kcal_per_mol": 120.6}
{"bond": "C-F", "radicals_formed": "[CH2]C(O)CC#N + fluorine atom, [F]", "enthalpy_of_homolysis_kcal_per_mol": 113.1}
{"bond": "O-H", "radicals_formed": "N#CCC([O])CF + hydrogen atom, [H]", "enthalpy_of_homolysis_kcal_per_mol": 108.9}
{"bond": "C-H", "radicals_formed": "N#CCC(O)[CH]F + hydrogen atom, [H]", "enthalpy_of_homolysis_kcal_per_mol": 101.7}
{"bond": "C-O", "radicals_formed": "N#CC[CH]CF + hydroxyl radical, [OH]", "enthalpy_of_homolysis_kcal_per_mol": 97.6}
{"bond": "C-H", "radicals_formed": "N#CC[C](O)CF + hydrogen atom, [H]", "enthalpy_of_homolysis_kcal_per_mol": 95.7}
{"bond": "C-H", "radicals_formed": "N#C[CH]C(O)CF + hydrogen atom, [H]", "enthalpy_of_homolysis_kcal_per_mol": 95.1}
{"bond": "C-C", "radicals_formed": "N#CC[CH]O + [CH2]F", "enthalpy_of_homolysis_kcal_per_mol": 89.6}
{"bond": "C-C", "radicals_formed": "[CH2]C#N + O[CH]CF", "enthalpy_of_homolysis_kcal_per_mol": 79.6}

NC(=O)CC(O)CBr

{"bond": "N-H", "radicals_formed": "[NH]C(=O)CC(O)CBr + hydrogen atom, [H]", "enthalpy_of_homolysis_kcal_per_mol": 114.1}
{"bond": "O-H", "radicals_formed": "NC(=O)CC([O])CBr + hydrogen atom, [H]", "enthalpy_of_homolysis_kcal_per_mol": 109.4}
{"bond": "C-N", "radicals_formed": "amino radical, [NH2] + O=[C]CC(O)CBr", "enthalpy_of_homolysis_kcal_per_mol": 101.4}
{"bond": "C-H", "radicals_formed": "NC(=O)CC(O)[CH]Br + hydrogen atom, [H]", "enthalpy_of_homolysis_kcal_per_mol": 100.0}
{"bond": "C-H", "radicals_formed": "NC(=O)[CH]C(O)CBr + hydrogen atom, [H]", "enthalpy_of_homolysis_kcal_per_mol": 96.7}
{"bond": "C-O", "radicals_formed": "NC(=O)C[CH]CBr + hydroxyl radical, [OH]", "enthalpy_of_homolysis_kcal_per_mol": 95.9}
{"bond": "C-C", "radicals_formed": "N[C]=O + [CH2]C(O)CBr", "enthalpy_of_homolysis_kcal_per_mol": 90.2}
{"bond": "C-H", "radicals_formed": "NC(=O)C[C](O)CBr + hydrogen atom, [H]", "enthalpy_of_homolysis_kcal_per_mol": 88.2}
{"bond": "C-C", "radicals_formed": "NC(=O)C[CH]O + [CH2]Br", "enthalpy_of_homolysis_kcal_per_mol": 86.5}
{"bond": "C-C", "radicals_formed": "[CH2]C(N)=O + O[CH]CBr", "enthalpy_of_homolysis_kcal_per_mol": 82.7}
{"bond": "C-Br", "radicals_formed": "[CH2]C(O)CC(N)=O + bromine atom, [Br]", "enthalpy_of_homolysis_kcal_per_mol": 72.3}

NC(=O)CC(O)CC=O

{"bond": "N-H", "radicals_formed": "[NH]C(=O)CC(O)CC=O + hydrogen atom, [H]", "enthalpy_of_homolysis_kcal_per_mol": 113.7}
{"bond": "O-H", "radicals_formed": "NC(=O)CC([O])CC=O + hydrogen atom, [H]", "enthalpy_of_homolysis_kcal_per_mol": 108.9}
{"bond": "C-N", "radicals_formed": "amino radical, [NH2] + O=[C]CC(O)CC=O", "enthalpy_of_homolysis_kcal_per_mol": 100.8}
{"bond": "C-H", "radicals_formed": "NC(=O)[CH]C(O)CC=O + hydrogen atom, [H]", "enthalpy_of_homolysis_kcal_per_mol": 97.7}
{"bond": "C-O", "radicals_formed": "NC(=O)C[CH]CC=O + hydroxyl radical, [OH]", "enthalpy_of_homolysis_kcal_per_mol": 97.3}
{"bond": "C-H", "radicals_formed": "NC(=O)C[C](O)CC=O + hydrogen atom, [H]", "enthalpy_of_homolysis_kcal_per_mol": 93.5}
{"bond": "C-H", "radicals_formed": "NC(=O)CC(O)[CH]C=O + hydrogen atom, [H]", "enthalpy_of_homolysis_kcal_per_mol": 92.1}
{"bond": "C-C", "radicals_formed": "N[C]=O + [CH2]C(O)CC=O", "enthalpy_of_homolysis_kcal_per_mol": 90.3}
{"bond": "C-H", "radicals_formed": "NC(=O)CC(O)C[C]=O + hydrogen atom, [H]", "enthalpy_of_homolysis_kcal_per_mol": 89.9}
{"bond": "C-C", "radicals_formed": "[CH2]C(N)=O + O=CC[CH]O", "enthalpy_of_homolysis_kcal_per_mol": 85.6}
{"bond": "C-C", "radicals_formed": "[CH2]C(O)CC(N)=O + formyl radical, [CH]=O", "enthalpy_of_homolysis_kcal_per_mol": 85.5}
{"bond": "C-C", "radicals_formed": "NC(=O)C[CH]O + [CH2]C=O", "enthalpy_of_homolysis_kcal_per_mol": 80.0}

NC(=O)CC(O)CF

{"bond": "N-H", "radicals_formed": "[NH]C(=O)CC(O)CF + hydrogen atom, [H]", "enthalpy_of_homolysis_kcal_per_mol": 113.7}
{"bond": "C-F", "radicals_formed": "[CH2]C(O)CC(N)=O + fluorine atom, [F]", "enthalpy_of_homolysis_kcal_per_mol": 113.6}
{"bond": "O-H", "radicals_formed": "NC(=O)CC([O])CF + hydrogen atom, [H]", "enthalpy_of_homolysis_kcal_per_mol": 109.5}
{"bond": "C-N", "radicals_formed": "amino radical, [NH2] + O=[C]CC(O)CF", "enthalpy_of_homolysis_kcal_per_mol": 101.3}
{"bond": "C-H", "radicals_formed": "NC(=O)CC(O)[CH]F + hydrogen atom, [H]", "enthalpy_of_homolysis_kcal_per_mol": 101.2}
{"bond": "C-O", "radicals_formed": "NC(=O)C[CH]CF + hydroxyl radical, [OH]", "enthalpy_of_homolysis_kcal_per_mol": 97.5}
{"bond": "C-H", "radicals_formed": "NC(=O)[CH]C(O)CF + hydrogen atom, [H]", "enthalpy_of_homolysis_kcal_per_mol": 97.0}
{"bond": "C-H", "radicals_formed": "NC(=O)C[C](O)CF + hydrogen atom, [H]", "enthalpy_of_homolysis_kcal_per_mol": 92.6}
{"bond": "C-C", "radicals_formed": "N[C]=O + [CH2]C(O)CF", "enthalpy_of_homolysis_kcal_per_mol": 90.3}
{"bond": "C-C", "radicals_formed": "NC(=O)C[CH]O + [CH2]F", "enthalpy_of_homolysis_kcal_per_mol": 88.0}
{"bond": "C-C", "radicals_formed": "[CH2]C(N)=O + O[CH]CF", "enthalpy_of_homolysis_kcal_per_mol": 86.0}